# Bonds broken and formed, computed (gas phase, 298.15 K, bond dissociation enthalpies in kcal/mol, from a machine-learned potential, ±0.5 kcal/mol)

CCCC(=O)CC + hydrogen chloride, Cl → CCC(=O)CCCCl + hydrogen, [H][H]: ΔH 14.3 kcal/mol
  broken: C-H in CCCC(=O)CC 101.5, Cl-H in hydrogen chloride, Cl 103.0
  formed: C-Cl in CCC(=O)CCCCl 86.1, H-H in hydrogen, [H][H] 104.1